Computed electron affinities of radicals (gas phase, 298.15 K, ±0.6 kcal/mol)

radical: anion, electron affinity (kcal/mol)
- [CH2]C(=O)c1cc([N+](=O)[O-])nc(C(=O)O)n1: [CH2-]C(=O)c1cc([N+](=O)[O-])nc(C(=O)O)n1, 73.7
- CC(=O)c1cc([N+](=O)[O-])nc(C([O])=O)n1: CC(=O)c1cc([N+](=O)[O-])nc(C(=O)[O-])n1, 96.3
- [CH2]C(=O)c1nc(C=O)cc(CO)n1: [CH2-]C(=O)c1nc(C=O)cc(CO)n1, 57.6
- CC(=O)c1nc(C=O)cc(C[O])n1: CC(=O)c1nc(C=O)cc(C[O-])n1, 66.0
- [CH2]C(=O)c1nc(CN)cc(S(C)(=O)=O)n1: [CH2-]C(=O)c1nc(CN)cc(S(C)(=O)=O)n1, 58.2
- [CH2]S(=O)(=O)c1cc(CN)nc(C(C)=O)n1: [CH2-]S(=O)(=O)c1cc(CN)nc(C(C)=O)n1, 67.5
- CC(C)(C)c1cc([NH])nc(CN)n1: CC(C)(C)c1cc([NH-])nc(CN)n1, 63.6
- CC(C)(C)c1cc(N)nc(C[NH])n1: CC(C)(C)c1cc(N)nc(C[NH-])n1, 20.6